Computed geometry (gas phase, Å, at the energy minimum):

37
C15H18N2OS
H 0.1033 -3.2874 0.9973
N -1.5426 -2.3293 2.0479
H -0.4204 -0.0405 4.9372
H 1.6063 2.3210 -0.8648
H -0.9739 -1.6810 4.4841
H -0.8355 2.9546 -0.6297
H -1.1840 1.8063 1.5044
C -1.6660 0.5557 -2.7175
C -1.0786 -0.9345 1.9609
C -0.5227 -0.7556 4.1272
O -1.3626 -0.1886 3.1197
C -1.2691 1.9520 -0.6431
C -1.4993 -0.1687 0.7338
C -0.8349 1.2363 -1.8856
H -2.5912 -0.0865 0.7364
C -0.1583 -2.8546 1.9640
H -2.1709 -2.6136 1.3100
H 0.0942 -3.5534 2.7599
H 0.2130 1.1233 0.6919
C 2.9177 1.4934 -2.3433
C 1.6865 1.7092 -1.7533
H 3.8045 1.9357 -1.9121
S -0.8629 -0.2288 -4.0321
H -2.7367 0.4667 -2.6237
C -0.8756 1.2156 0.6424
H -1.2247 -0.7606 -0.1432
N 0.7556 -1.0523 3.4976
H 1.1403 -1.1073 1.4195
H -2.3534 2.0778 -0.6653
C 3.0323 0.7067 -3.5002
C 0.6716 0.3577 -3.4855
C 1.9148 0.1356 -4.0815
H 4.0046 0.5484 -3.9445
H 1.2901 -0.1942 3.4497
C 0.3914 -1.4292 2.1372
C 0.5369 1.1361 -2.3204
H 2.0005 -0.4659 -4.9755

Structure: c1ccc2c(CCC[C@@]34NC[C@@H]3NCO4)csc2c1

37
C15H18N2OS
C -1.8270 3.1311 2.6067
O 0.8270 -2.6119 -2.1331
C 0.5954 -1.4196 0.5497
C 0.3677 -0.7259 -3.2742
S 0.9034 3.2545 1.9932
C -0.6172 2.4946 2.3207
H -1.5893 -0.7617 2.5451
H -0.4414 1.1005 -2.2530
H 2.0280 -0.7258 -0.8859
H 0.9225 -2.4564 0.4699
C -2.9382 2.3464 2.8559
C 0.9438 -0.6854 -0.7402
H -0.1732 -1.4133 -3.9261
C 1.2298 -0.7769 1.7880
H 2.3170 -0.8336 1.7067
H -3.7283 0.3536 3.0390
H 2.8290 -2.5433 -2.7790
C 0.2408 -1.3347 -1.9260
H 2.7163 1.6730 1.5593
C -2.8487 0.9461 2.8311
C -1.6501 0.3181 2.5489
C -0.5087 1.0915 2.2806
H -3.8849 2.8176 3.0783
N -1.2009 -0.9403 -1.9851
H 0.6661 0.3666 -0.6507
C 0.8314 0.6563 1.9688
N 1.7670 -0.9100 -3.6325
H -1.4803 0.5318 -3.5957
H 1.6088 -2.9796 -4.0122
H -0.4901 -1.4415 0.6729
H 0.9485 -1.3517 2.6737
H -1.8919 4.2096 2.6347
C -0.7606 0.2395 -2.8381
C 1.8420 -2.3235 -3.1781
H 2.3552 -0.3447 -3.0306
C 1.6657 1.7152 1.7998
H -1.5749 -0.6662 -1.0827

Structure: c1ccc2c(CCC[C@@]34NC[C@H]3NCO4)csc2c1

49
C20H26N2O
N 1.1806 -1.4967 -0.3485
H 3.1747 -0.5493 -5.9420
C 0.6648 -1.4990 0.9883
C -0.3352 -2.6102 -5.4815
H 0.3816 2.5931 4.9659
H -1.9563 2.4537 5.2748
C -0.2814 -1.8440 -3.1898
H 1.2768 -1.9953 -6.7428
C 0.9247 -1.1478 -3.4494
H 1.5684 0.5928 -0.5791
C 0.6865 1.2305 3.3653
H 0.9806 -2.4429 1.4413
H -2.6943 2.8759 1.1853
H -1.9258 -0.3463 2.6798
H -2.6397 3.5911 3.4307
C -1.5772 1.9728 4.3717
C -0.8646 -1.3448 1.0816
H -3.2944 1.5844 2.1979
H 2.1583 -1.7579 -0.3292
N 2.7288 0.2651 -2.6956
H 0.2147 -0.8509 3.5338
H -0.6949 -1.8322 -2.1926
H -0.9867 3.4494 2.8992
H -0.0152 0.0260 -1.1154
H -1.3092 -1.2161 0.0962
C 2.7057 -0.5210 -4.9679
H -1.2926 -2.2482 1.5138
C -1.8737 2.8638 3.1563
H -0.5323 1.6493 0.8914
C -0.8975 -2.5564 -4.1869
H -1.9569 0.8476 0.2889
H -0.8327 -3.1765 -6.2562
H -2.1348 1.0391 4.2801
C -1.1078 -0.1288 1.9927
C 0.2314 -0.0749 2.7524
C -1.4491 1.1462 1.2094
C 1.4918 -1.2119 -4.7432
O 1.1980 -0.4263 1.7682
H 1.7333 1.0965 3.6426
C -2.3852 2.1270 1.9183
C 3.2722 0.1781 -3.9403
C 1.0451 -0.2303 -1.0671
H 0.6749 2.0045 2.5972
H -1.8153 -3.0892 -3.9820
H 4.2019 0.7132 -4.0778
C 0.8369 -1.9545 -5.7553
C -0.0928 1.6822 4.5933
H 0.0137 0.9370 5.3857
C 1.6004 -0.3680 -2.4595

Structure: c1ccc2c(CN[C@@H]3C[C@@H]4CCCCCC[C@@H]4O3)nccc2c1